Vibrations of O=C(O)[C@@]12CCO[C@]1(C(F)(F)C#CC1CCCCCCC1)COC2, C18H24F2O4, calculated (isolated molecules, harmonic)

Frequencies (harmonic, cm-1): 16, 30, 45, 64, 70, 95, 102, 127, 145, 174, 194, 196, 213, 217, 229, 244, 251, 257, 300, 313, 318, 340, 347, 364, 373, 407, 418, 448, 464, 472, 489, 505, 549, 566, 592, 608, 628, 634, 667, 686, 714, 736, 773, 780, 785, 814, 851, 872, 890, 893, 921, 940, 954, 972, 981, 987, 1001, 1013, 1018, 1035, 1069, 1079, 1090, 1103, 1111, 1127, 1132, 1132, 1142, 1146, 1157, 1162, 1168, 1193, 1214, 1214, 1232, 1238, 1249, 1264, 1268, 1270, 1283, 1292, 1297, 1307, 1324, 1333, 1341, 1355, 1365, 1370, 1383, 1390, 1394, 1398, 1402, 1404, 1407, 1408, 1417, 1483, 1486, 1488, 1492, 1495, 1498, 1504, 1513, 1516, 1529, 1535, 1793, 2309, 3015, 3017, 3019, 3020, 3021, 3026, 3029, 3038, 3044, 3048, 3058, 3058, 3062, 3068, 3070, 3072, 3092, 3095, 3116, 3127, 3132, 3137, 3157, 3758
Zero-point energy: 1062 kJ/mol
Entropy at 298.15 K (vibrations below 60 cm^-1 counted as 60): 638.5 J/(mol K)
Rotational constants (GHz): 0.445, 0.159, 0.154